Computed isomers (isolated molecules, 298.15 K, machine-learned potential, ±0.012 eV)

C17H23N3S:

isomer: ΔH relative to the lowest isomer listed (eV)
- N#CNC[C@H]1CC[C@@H]2CCCC[C@@]2(Sc2cccnc2)C1: 0.000
- N#CNC[C@H]1CC[C@@H]2CCCC[C@]2(Sc2cccnc2)C1: 0.159
- N#CNC[C@H]1CC[C@H]2CCCC[C@@]2(Sc2cccnc2)C1: 0.282
- N#CNC[C@H]1CC[C@H]2CCCC[C@]2(Sc2cccnc2)C1: 0.351

C8H12O3:

- CC(=O)C[C@H](C=O)C[C@H]1CO1: 0.000
- CC(=O)C[C@H](C=O)C[C@@H]1CO1: 0.009

C3H5Br:

- C=C(C)Br: 0.000
- BrC1CC1: 0.474

C12H16N2O3S:

- CSCOC(=O)c1nonc1/C=C/C1CCCC1: 0.000
- CSCOC(=O)c1nonc1/C=C\C1CCCC1: 0.043

C15H17NO2:

- COC(=O)[C@@H]1CC[C@@H](c2ccc(C#N)cc2)CC1: 0.000
- COC(=O)[C@@H]1CC[C@H](c2ccc(C#N)cc2)CC1: 0.006

C12H19NO2S:

- O=C(N[C@H]1CCCCO1)[C@@H]1C[C@H]2CCS[C@H]21: 0.000
- O=C(N[C@H]1CCCCO1)[C@H]1C[C@H]2CCS[C@H]21: 0.004
- O=C(N[C@H]1CCCCO1)[C@H]1C[C@@H]2CCS[C@H]21: 0.815

C10H14N4OS3:

- S/C(=N\c1nnns1)[C@H]1COC[C@H]2CCS[C@H]2C1: 0.000
- S/C(=N/c1nnns1)[C@H]1COC[C@@H]2CCS[C@@H]2C1: 0.096
- S/C(=N/c1nnns1)[C@H]1COC[C@@H]2CCS[C@H]2C1: 0.102
- S/C(=N/c1nnns1)[C@H]1COC[C@H]2CCS[C@H]2C1: 0.119

C5H6O4S:

- O=C(S)/C=C\[C@H](O)C(=O)O: 0.000
- O=C(S)/C=C/[C@H](O)C(=O)O: 0.040